# Bonds broken and formed (calculated, gas phase, 298.15 K, bond dissociation enthalpies in kJ/mol, ±2 kJ/mol)

CC(=O)NCC#CC[N+](=O)[O-] + chlorine (ClCl) -> CC(=O)NCC#CCl + O=[N+]([O-])CCl
Broken: C-C in CC(=O)NCC#CC[N+](=O)[O-] 507.5, Cl-Cl in chlorine (ClCl) 242.0
Formed: C-Cl in CC(=O)NCC#CCl 460.0, C-Cl in O=[N+]([O-])CCl 322.9
ΔH = 749.5 - 782.9 = -33.4 kJ/mol

CCNC(=O)C(N)Cl + water (O) -> hydroxylamine (NO) + CCNC(=O)CCl
Broken: N-C in CCNC(=O)C(N)Cl 348.6, O-H in water (O) 496.4
Formed: N-O in hydroxylamine (NO) 265.9, C-H in CCNC(=O)CCl 390.8
ΔH = 845.0 - 656.7 = 188.3 kJ/mol

CN(C)c1cc(N)on1 + chloromethane (CCl) -> trimethylamine (CN(C)C) + Nc1cc(Cl)no1
Broken: N-C in CN(C)c1cc(N)on1 425.9, C-Cl in chloromethane (CCl) 349.7
Formed: N-C in trimethylamine (CN(C)C) 329.9, C-Cl in Nc1cc(Cl)no1 408.7
ΔH = 775.6 - 738.6 = 37.0 kJ/mol